Bonds broken and formed (calculated, gas phase, 298.15 K, bond dissociation enthalpies in kJ/mol, machine-learned potential, ±2 kJ/mol)

C=NOC(=O)CC(F)F + N → NCC(F)F + C=NOC=O
Broken: C-C in C=NOC(=O)CC(F)F 384, N-H in N 449
Formed: C-N in NCC(F)F 371, C-H in C=NOC=O 413
ΔH = 833 - 784 = 49 kJ/mol

NCC1CCC1=O + CCl → C + NCC1(Cl)CCC1=O
Broken: H-C in NCC1CCC1=O 382, C-Cl in CCl 350
Formed: H-C in C 438, C-Cl in NCC1(Cl)CCC1=O 319
ΔH = 732 - 757 = -25 kJ/mol

CC(Br)c1cccs1 + N → NBr + CCc1cccs1
Broken: Br-C in CC(Br)c1cccs1 231, N-H in N 449
Formed: Br-N in NBr 218, C-H in CCc1cccs1 353
ΔH = 680 - 571 = 109 kJ/mol